Relaxed molecules, computed positions (Å). Atoms in the order of the SMILES, hydrogens last

atom  x (Å)   y (Å)   z (Å)
C1    2.154   2.739   -1.099
C2    1.233   1.589   -1.382
O3    0.791   1.299   -2.464
O4    0.955   0.911   -0.252
C5    0.077   -0.224  -0.394
C6    0.849   -1.445  -0.849
C7    -0.113  -2.610  -1.056
C8    -1.066  -2.746  0.094
C9    -1.250  -1.789  1.006
C10   -0.566  -0.447  0.964
C11   -1.553  0.645   1.277
C12   -1.174  1.819   2.058
O13   -1.939  0.759   2.647
H14   1.712   3.388   -0.348
H15   3.092   2.361   -0.697
H16   2.335   3.290   -2.014
H17   -0.683  0.025   -1.138
H18   1.581   -1.698  -0.078
H19   1.385   -1.217  -1.768
H20   -0.675  -2.470  -1.985
H21   0.449   -3.538  -1.182
H22   -1.623  -3.670  0.181
H23   -1.938  -1.944  1.829
H24   0.215   -0.411  1.729
H25   -2.382  0.738   0.580
H26   -1.711  2.749   1.929
H27   -0.155  1.897   2.414

Bonds of each atom but hydrogen, with their lengths:
C1: C2 1.500, H14 1.087, H15 1.088, H16 1.083
C2: C1 1.500, O3 1.204, O4 1.347
O3: C2 1.204
O4: C2 1.347, C5 1.442
C5: O4 1.442, C6 1.515, C10 1.519, H17 1.092
C6: C5 1.515, C7 1.525, H18 1.093, H19 1.088
C7: C6 1.525, C8 1.500, H20 1.095, H21 1.092
C8: C7 1.500, C9 1.335, H22 1.082
C9: C8 1.335, C10 1.507, H23 1.084
C10: C5 1.519, C9 1.507, C11 1.505, H24 1.094
C11: C10 1.505, C12 1.460, O13 1.428, H25 1.087
C12: C11 1.460, O13 1.434, H26 1.082, H27 1.082
O13: C11 1.428, C12 1.434

Double bonds: C2=O3, C8=C9

SMILES: CC(=O)O[C@H]1CCC=C[C@@H]1[C@@H]1CO1

atom  x (Å)   y (Å)   z (Å)
C1    -2.379  -2.289  0.714
C2    -1.453  -1.521  0.788
C3    -0.322  -0.590  0.842
C4    0.987   -1.344  0.829
C5    2.045   -0.968  0.111
C6    2.073   0.265   -0.742
C7    0.917   1.199   -0.412
C8    -0.393  0.409   -0.317
C9    -1.537  1.369   -0.119
O10   -1.926  1.781   0.941
O11   -2.058  1.776   -1.295
H12   -3.197  -2.963  0.658
H13   -0.408  -0.023  1.774
H14   1.030   -2.239  1.436
H15   2.940   -1.579  0.139
H16   2.034   -0.021  -1.798
H17   3.021   0.786   -0.604
H18   0.827   1.981   -1.166
H19   1.096   1.686   0.550
H20   -0.551  -0.130  -1.252
H21   -2.749  2.415   -1.076

Bonds of each atom but hydrogen, with their lengths:
C1: C2 1.205, H12 1.061
C2: C1 1.205, C3 1.466
C3: C2 1.466, C4 1.511, C8 1.532, H13 1.094
C4: C3 1.511, C5 1.333, H14 1.082
C5: C4 1.333, C6 1.500, H15 1.084
C6: C5 1.500, C7 1.522, H16 1.095, H17 1.090
C7: C6 1.522, C8 1.533, H18 1.090, H19 1.093
C8: C3 1.532, C7 1.533, C9 1.506, H20 1.091
C9: C8 1.506, O10 1.202, O11 1.349
O10: C9 1.202
O11: C9 1.349, H21 0.966

Double bonds: C4=C5, C9=O10
Triple bond: C1#C2

SMILES: C#C[C@H]1C=CCC[C@@H]1C(=O)O